Calculated enthalpies of isomers (isolated molecules, 298.15 K, from a machine-learned potential, ±0.3 kcal/mol)

**C13H22F3NOS**

isomer,enthalpy above the lowest of these (kcal/mol)
CN[C@@]1(CC[C@H]2CS2)CC[C@@H](OC(F)(F)F)C[C@H]1C,0.0
CN[C@@]1(CC[C@@H]2CS2)CC[C@H](OC(F)(F)F)C[C@@H]1C,0.3
CN[C@@]1(CC[C@H]2CS2)CC[C@H](OC(F)(F)F)C[C@@H]1C,1.2
CN[C@@]1(CC[C@H]2CS2)CC[C@@H](OC(F)(F)F)C[C@@H]1C,2.1

**C7H13F3O3**

isomer,enthalpy above the lowest of these (kcal/mol)
CC(C)[C@@H](O)[C@@H](O)COC(F)(F)F,0.0
CC(C)[C@@H](O)[C@H](O)COC(F)(F)F,0.8

**C18H21N3O3**

isomer,enthalpy above the lowest of these (kcal/mol)
COC(=O)[C@@H](O)[C@@H](/N=C/c1ccccc1)c1cc(N(C)C)ccn1,0.0
COC(=O)[C@@H](O)[C@H](/N=C/c1ccccc1)c1cc(N(C)C)ccn1,0.4
COC(=O)[C@@H](O)[C@H](/N=C\c1ccccc1)c1cc(N(C)C)ccn1,5.1
COC(=O)[C@@H](O)[C@@H](/N=C\c1ccccc1)c1cc(N(C)C)ccn1,5.5

**C6H12O2S**

isomer,enthalpy above the lowest of these (kcal/mol)
CC[C@@H](O)/C=C\[S@](C)=O,0.0
CC[C@@H](O)/C=C/[S@@](C)=O,0.1
CC[C@@H](O)/C=C/[S@](C)=O,0.1
CC[C@@H](O)/C=C\[S@@](C)=O,1.4